**Computed geometry of CC(=O)Cc1cc(C2CC2)no1, C9H11NO2 (gas phase, Å, at the energy minimum)**

23
C9H11NO2
N 1.8764 0.2841 -0.4339
H -0.7359 -1.9842 -3.6426
H 1.8143 2.1811 3.5698
H 0.0464 -0.2992 2.9670
H 2.8238 0.5857 1.9326
C -1.0216 -2.1642 -2.6054
C -0.2463 0.6472 0.2569
H -1.5287 -3.1198 -2.5234
H -0.9442 0.6080 -3.0659
C 1.0101 0.1552 3.1422
C -1.9360 -1.0636 -2.1435
O 0.9964 0.2133 -1.5199
H -1.0914 0.8486 0.8907
H 1.5990 -0.3051 3.9197
C 1.7488 0.6803 1.9365
C -1.3465 0.3444 -2.0867
C 1.1309 0.5421 0.6118
C -0.2548 0.4336 -1.0806
H 0.2611 2.1769 2.6195
C 1.1382 1.6316 2.9339
O -3.0871 -1.2571 -1.8287
H -2.1504 1.0289 -1.8300
H -0.1025 -2.1677 -2.0202

Rotational constants (GHz): 2.040, 0.481, 0.442